Computed enthalpies of isomers (gas phase, 298.15 K, ±0.3 kcal/mol):

C13H11NO3S

isomer	enthalpy above the lowest of these (kcal/mol)
O=S(=O)(c1ccccc1)c1ccccc1/C=N/O	0.0
O=S(=O)(c1ccccc1)c1ccccc1/C=N\O	2.1

C5H6BrNO4

isomer	enthalpy above the lowest of these (kcal/mol)
NC(=O)CC(=O)OC(=O)CBr	0.0
CC(=O)OCC(=O)O/N=C\Br	53.2

C5H6ClNO3

isomer	enthalpy above the lowest of these (kcal/mol)
O=C(O)N1C[C@H](Cl)CC1=O	0.0
NC(=O)[C@H]1C[C@H](Cl)OC1=O	7.6
NC(=O)[C@H]1C[C@H](Cl)C(=O)O1	12.9
O=C(O)[C@H]1CC(=O)N(Cl)C1	35.5

C8H15BN2O3S

isomer	enthalpy above the lowest of these (kcal/mol)
CC(=O)[C@H]1C[C@H]2N[C@H](N)[C@H]2[C@H](B(O)O)S1	0.0
CC(=O)[C@H]1C[C@H]2N[C@H](N)[C@H]2[C@@H](B(O)O)S1	1.3
CC(=O)[C@H]1C[C@H]2N[C@@H](N)[C@H]2[C@@H](B(O)O)S1	6.6
CC(=O)[C@H]1C[C@H]2N[C@H](N)[C@@H]2[C@H](B(O)O)S1	9.8

C10H14F3N5OS2

isomer	enthalpy above the lowest of these (kcal/mol)
Cn1nnnc1SC[C@H]1CN[C@@]2(OC(F)(F)F)CS[C@H]2C1	0.0
Cn1nnnc1SC[C@H]1CN[C@]2(OC(F)(F)F)CS[C@@H]2C1	2.8
Cn1nnnc1SC[C@H]1CN[C@]2(OC(F)(F)F)CS[C@H]2C1	9.7
Cn1nnnc1SC[C@H]1CN[C@@]2(OC(F)(F)F)CS[C@@H]2C1	12.1

C2H4N4

isomer	enthalpy above the lowest of these (kcal/mol)
Nc1nc[nH]n1	0.0
Nc1nnc[nH]1	7.6
Nc1cn[nH]n1	17.2
Nc1c[nH]nn1	21.3
Cn1cnnn1	32.2